Computed geometry and vibrations of C=C[C@H](N/C=C/C(F)F)C(C)=O, C8H11F2NO (isolated molecules, Å, at the energy minimum):

Vibrational wavenumbers, cm⁻¹: 39, 52, 66, 77, 99, 114, 121, 210, 238, 251, 273, 360, 386, 451, 456, 488, 532, 571, 600, 638, 663, 687, 804, 860, 944, 952, 973, 980, 1017, 1036, 1057, 1088, 1107, 1158, 1183, 1210, 1257, 1295, 1297, 1314, 1342, 1355, 1363, 1401, 1453, 1458, 1470, 1482, 1516, 1688, 1723, 1776, 2962, 3053, 3091, 3126, 3142, 3164, 3169, 3170, 3212, 3240, 3589
Zero-point energy: 477.6 kJ/mol
Entropy at 298.15 K (vibrations below 60 cm^-1 counted as 60): 483.7 J/(mol K)
Rotational constants (GHz): 1.739, 0.398, 0.360

23
C=C[C@H](N/C=C/C(F)F)C(C)=O C8H11F2NO
H -0.09 0.55 2.92
H -1.62 1.20 -1.13
H -0.53 -1.57 -1.89
H 0.68 1.83 1.17
H 0.93 -0.37 -0.45
H -0.62 -1.64 0.82
C -1.22 -0.73 -1.86
H -0.71 -1.43 3.90
H 0.69 1.67 -3.17
C -0.14 0.12 1.92
O 1.67 2.57 -0.52
N 0.15 1.01 0.93
H 2.41 1.99 -2.87
C 1.25 1.61 -1.13
C 0.37 0.58 -0.42
H -2.15 -0.83 -2.39
C 1.55 1.38 -2.58
C -0.92 0.37 -1.18
F -0.03 -3.08 3.03
C -0.51 -1.16 1.78
C -0.82 -1.97 2.97
F -2.10 -2.45 2.92
H 1.74 0.33 -2.78